Computed positions (Å) and forces (eV/Å, ±0.009), one bond to hydrogen stretched or pressed. Atoms in the order of the SMILES, hydrogens last

| molecule | bond | relaxed length (Å) | length (Å) | force on H, away from its neighbour (eV/Å) | energy above the relaxed shape (eV) |
| --- | --- | --- | --- | --- | --- |
| N#Cc1cccnc1O | O9–H13 | 0.965 | 1.061 | -3.491 | 0.189 |

**N#Cc1cccnc1O**

13
positions, forces
N 0.463 0.821 -3.363 -0.002 -0.008 0.022
C 0.286 0.550 -2.251 0.007 0.011 -0.031
C 0.032 0.220 -0.884 -0.002 -0.001 -0.022
C -1.261 0.158 -0.383 -0.040 0.004 0.025
C -1.457 -0.166 0.953 0.031 0.003 -0.019
C -0.340 -0.417 1.734 -0.036 -0.007 0.027
N 0.914 -0.364 1.272 -0.044 -0.006 0.034
C 1.088 -0.055 0.001 0.265 -0.031 0.074
O 2.341 -0.001 -0.469 2.030 -0.725 2.481
H -2.095 0.364 -1.039 0.014 -0.002 0.003
H -2.447 -0.221 1.377 -0.007 -0.002 0.004
H -0.443 -0.673 2.780 -0.002 0.002 -0.003
H 2.977 -0.238 0.347 -2.212 0.762 -2.595